# Effects of one substituent (calculated, isolated molecules, 298.15 K, ±0.02 eV)

## Bond dissociation enthalpy

| substituent | molecule | product | bond dissociation enthalpy (eV) |
| --- | --- | --- | --- |
| dimethylamino | CN(C)c1cccc(S(=O)(=O)NCCl)c1 | CN(C)c1cccc(S(=O)(=O)[N]CCl)c1 + [H] | 4.549 |
| vinyl | C=Cc1cccc(S(=O)(=O)NCCl)c1 | C=Cc1cccc(S(=O)(=O)[N]CCl)c1 + [H] | 4.558 |
| isopropyl | CC(C)c1cccc(S(=O)(=O)NCCl)c1 | CC(C)c1cccc(S(=O)(=O)[N]CCl)c1 + [H] | 4.563 |
| bromo | O=S(=O)(NCCl)c1cccc(Br)c1 | O=S(=O)([N]CCl)c1cccc(Br)c1 + [H] | 4.570 |
| cyano | N#Cc1cccc(S(=O)(=O)NCCl)c1 | N#Cc1cccc(S(=O)(=O)[N]CCl)c1 + [H] | 4.581 |

| substituent | molecule | product | bond dissociation enthalpy (eV) |
| --- | --- | --- | --- |
| aminomethyl | CC(C)(C)CNC(=O)CCN | CC(C)(C)[CH]NC(=O)CCN + [H] | 4.071 |
| methoxy | COCC(=O)NCC(C)(C)C | COCC(=O)N[CH]C(C)(C)C + [H] | 4.095 |
| tert-butyl | CC(C)(C)CNC(=O)CC(C)(C)C | CC(C)(C)[CH]NC(=O)CC(C)(C)C + [H] | 4.097 |
| methylsulfonyl | CC(C)(C)CNC(=O)CS(C)(=O)=O | CC(C)(C)[CH]NC(=O)CS(C)(=O)=O + [H] | 4.098 |
| H | CC(=O)NCC(C)(C)C | CC(=O)N[CH]C(C)(C)C + [H] | 4.138 |

## Deprotonation enthalpy

| substituent | molecule | product | deprotonation enthalpy (eV) |
| --- | --- | --- | --- |
| bromo | O=[N+]([O-])c1ccc2nc(Br)[nH]c2c1 | O=[N+]([O-])c1ccc2nc(Br)[n-]c2c1 | 13.793 |
| formyl | O=Cc1nc2ccc([N+](=O)[O-])cc2[nH]1 | O=Cc1nc2ccc([N+](=O)[O-])cc2[n-]1 | 13.928 |
| acetyl | CC(=O)c1nc2ccc([N+](=O)[O-])cc2[nH]1 | CC(=O)c1nc2ccc([N+](=O)[O-])cc2[n-]1 | 14.063 |
| H | O=[N+]([O-])c1ccc2nc[nH]c2c1 | O=[N+]([O-])c1ccc2nc[n-]c2c1 | 14.145 |
| isopropyl | CC(C)c1nc2ccc([N+](=O)[O-])cc2[nH]1 | CC(C)c1nc2ccc([N+](=O)[O-])cc2[n-]1 | 14.179 |